Calculated bond dissociation enthalpy by substituent (gas phase, 298.15 K, ±2 kJ/mol):

substituent	molecule	product	bond dissociation enthalpy (kJ/mol)
vinyl	C=CC=C=CCCl	C=CC=C=[C]CCl + [H]	350.3
fluoro	FC=C=CCCl	FC=C=[C]CCl + [H]	371.9
oxiranyl	ClCC=C=CC1CO1	ClC[C]=C=CC1CO1 + [H]	373.1
aminomethyl	NCC=C=CCCl	NCC=C=[C]CCl + [H]	378.8
H	C=C=CCCl	C=C=[C]CCl + [H]	380.1
trifluoromethyl	FC(F)(F)C=C=CCCl	FC(F)(F)C=C=[C]CCl + [H]	382.5